Reaction enthalpies from bond strengths, calculated (isolated molecules, 298.15 K, bond dissociation enthalpies in kcal/mol, from a machine-learned potential, ±0.6 kcal/mol)

CC(N)c1ccco1 + S -> NS + CCc1ccco1
Broken: N-C in CC(N)c1ccco1 71.3, S-H in S 90.9
Formed: N-S in NS 66.6, C-H in CCc1ccco1 84.8
ΔH = 162.2 - 151.4 = 10.8 kcal/mol

NCC(=O)Cc1ccccc1 + ClCl -> NC(Cl)C(=O)Cc1ccccc1 + Cl
Broken: C-H in NCC(=O)Cc1ccccc1 76.6, Cl-Cl in ClCl 57.8
Formed: C-Cl in NC(Cl)C(=O)Cc1ccccc1 64.8, H-Cl in Cl 103.0
ΔH = 134.4 - 167.8 = -33.4 kcal/mol

OB(O)N(CC(F)(F)C(O)c1ccc[nH]1)c1nnno1 + ClCl -> Cl + OB(O)N(c1nnno1)C(Cl)C(F)(F)C(O)c1ccc[nH]1
Broken: H-C in OB(O)N(CC(F)(F)C(O)c1ccc[nH]1)c1nnno1 102.0, Cl-Cl in ClCl 57.8
Formed: H-Cl in Cl 103.0, C-Cl in OB(O)N(c1nnno1)C(Cl)C(F)(F)C(O)c1ccc[nH]1 74.0
ΔH = 159.8 - 177.0 = -17.2 kcal/mol